Geometry, computed (gas phase, Å, at the energy minimum):

C=C[C@H](OC/C=C\CCO)SC, C9H16O2S

Rotational constants (GHz): 1.139, 0.528, 0.452

28
C9H16O2S
C -2.28 -2.51 -1.57
C -1.48 -1.48 -1.81
C -0.76 -0.70 -0.77
O -0.92 -1.32 0.48
C -0.07 -0.80 1.50
C 1.37 -1.07 1.22
C 2.34 -0.17 1.09
C 2.23 1.32 1.20
C 2.68 2.02 -0.07
O 1.88 1.70 -1.19
S -1.33 1.05 -0.78
C -3.04 0.80 -0.26
H -2.43 -2.87 -0.56
H -2.78 -3.02 -2.38
H -1.34 -1.11 -2.82
H 0.30 -0.59 -1.03
H -0.27 0.26 1.64
H -0.39 -1.33 2.40
H 1.62 -2.12 1.09
H 3.34 -0.53 0.88
H 2.86 1.67 2.02
H 1.21 1.63 1.44
H 2.71 3.10 0.10
H 3.69 1.70 -0.33
H 0.99 2.04 -1.03
H -3.58 0.21 -0.99
H -3.49 1.79 -0.19
H -3.07 0.32 0.71

O=[N+]([O-])[C@H]1CCCC[C@H]1C1CC1, C9H15NO2

Rotational constants (GHz): 1.139, 0.945, 0.631

27
C9H15NO2
O -1.55 -2.41 0.85
N -0.41 -2.07 1.09
O 0.18 -2.29 2.14
C 0.36 -1.31 0.04
C -0.30 -1.40 -1.32
C 0.54 -0.64 -2.34
C 0.74 0.81 -1.91
C 1.36 0.89 -0.52
C 0.54 0.13 0.53
C -0.77 0.82 0.84
C -0.74 1.99 1.78
C -1.36 0.69 2.22
H 1.34 -1.80 0.03
H -1.30 -0.99 -1.27
H -0.40 -2.45 -1.61
H 0.07 -0.69 -3.32
H 1.52 -1.12 -2.44
H 1.37 1.34 -2.63
H -0.23 1.32 -1.91
H 1.47 1.93 -0.20
H 2.37 0.46 -0.56
H 1.12 0.09 1.46
H -1.48 0.88 0.03
H 0.21 2.25 2.21
H -1.40 2.82 1.58
H -2.43 0.64 2.30
H -0.82 0.09 2.94

CS(=O)(=O)c1cccnc1C(F)(F)F, C7H6F3NO2S

Rotational constants (GHz): 0.823, 0.657, 0.428

20
C7H6F3NO2S
C 0.95 -0.11 2.46
S 1.00 -1.15 1.04
O 2.30 -1.11 0.46
O 0.41 -2.41 1.43
C -0.17 -0.41 -0.10
C -1.41 -1.03 -0.16
C -2.36 -0.58 -1.07
C -2.01 0.48 -1.90
N -0.82 1.08 -1.85
C 0.08 0.66 -0.98
C 1.40 1.42 -1.06
F 1.89 1.67 0.16
F 2.31 0.73 -1.74
F 1.24 2.59 -1.66
H -0.07 -0.09 2.85
H 1.30 0.89 2.20
H 1.62 -0.57 3.18
H -1.61 -1.87 0.49
H -3.33 -1.04 -1.14
H -2.71 0.87 -2.63

N[C@H](C=O)/C=C/c1ccccc1, C10H11NO

Rotational constants (GHz): 2.758, 0.362, 0.345

23
C10H11NO
N -2.31 2.09 2.07
C -1.32 2.23 1.02
C -1.87 3.09 -0.09
O -3.04 3.36 -0.22
C -0.88 0.93 0.40
C 0.39 0.52 0.36
C 0.90 -0.73 -0.21
C 0.10 -1.59 -0.98
C 0.62 -2.76 -1.50
C 1.95 -3.11 -1.26
C 2.75 -2.26 -0.51
C 2.23 -1.08 0.01
H -2.23 1.19 2.53
H -3.24 2.18 1.68
H -0.43 2.74 1.40
H -1.12 3.44 -0.83
H -1.68 0.32 -0.02
H 1.15 1.16 0.82
H -0.93 -1.33 -1.18
H -0.01 -3.41 -2.09
H 2.35 -4.03 -1.67
H 3.78 -2.52 -0.32
H 2.86 -0.43 0.59

Oc1cnoc1, C3H3NO2

Rotational constants (GHz): 9.552, 3.602, 2.615

9
C3H3NO2
O 0.53 1.63 0.65
C 0.20 0.39 0.20
C -0.92 -0.02 -0.57
N -0.89 -1.31 -0.80
O 0.25 -1.78 -0.18
C 0.89 -0.75 0.41
H -0.12 2.26 0.33
H -1.73 0.57 -0.96
H 1.80 -0.98 0.93

NN[C@H]1CCC[C@H]1OC(=O)c1nnsn1, C7H11N5O2S

Rotational constants (GHz): 1.009, 0.334, 0.296

26
C7H11N5O2S
N -0.15 1.71 -2.33
N 0.59 1.26 -1.20
C 0.83 -0.17 -1.15
C 1.95 -0.52 -0.17
C 1.64 -1.95 0.34
C 0.26 -2.31 -0.27
C -0.36 -0.97 -0.62
O -0.78 -0.37 0.62
C -1.67 0.61 0.51
O -2.33 0.88 -0.45
C -1.78 1.36 1.80
N -0.91 1.15 2.84
N -1.18 1.93 3.84
S -2.50 2.87 3.45
N -2.72 2.27 1.97
H 0.06 1.13 -3.14
H -1.13 1.59 -2.11
H 1.47 1.76 -1.19
H 1.06 -0.57 -2.15
H 2.93 -0.45 -0.64
H 1.92 0.19 0.66
H 2.40 -2.66 0.04
H 1.58 -1.95 1.42
H -0.37 -2.88 0.40
H 0.39 -2.88 -1.19
H -1.21 -1.02 -1.30